## Computed conformers (isolated molecules, atoms numbered as in the SMILES, hydrogens last, from a machine-learned potential, ±0.004 eV)

### C=C[C@]12C[C@@]1([Si](C)(C)C)[C@H](O)C[C@]2(NC)OCC

| conformer | shape | relative energy (eV) |
| --- | --- | --- |
| 1 | C1-C2-C3-C4 -17°; C4-C5-Si6-C7 -6°; C5-C10-O11-H34 -61°; C12-C13-N14-C15 -175°; C12-C13-O16-C17 71°; hydrogen bond O11-H···O16 2.14 Å | 0.000 |
| 2 | C1-C2-C3-C4 -16°; C4-C5-Si6-C7 -6°; C5-C10-O11-H34 -61°; C12-C13-N14-C15 173°; C12-C13-O16-C17 66°; hydrogen bond O11-H···O16 2.17 Å | 0.032 |
| 3 | C1-C2-C3-C4 -17°; C4-C5-Si6-C7 -127°; C5-C10-O11-H34 -66°; C12-C13-N14-C15 163°; C12-C13-O16-C17 89°; hydrogen bond O11-H···O16 2.12 Å | 0.135 |
| 4 | C1-C2-C3-C4 157°; C4-C5-Si6-C7 -137°; C5-C10-O11-H34 -60°; C12-C13-N14-C15 169°; C12-C13-O16-C17 65°; hydrogen bond O11-H···O16 2.23 Å | 0.137 |

### C=C[C@]12C[C@H]1[C@H](CN)[C@](NC)(OC(F)(F)F)C2

| conformer | shape | relative energy (eV) |
| --- | --- | --- |
| 1 | C1-C2-C3-C4 -21°; C5-C6-C7-N8 162°; C6-C7-N8-H27 -167°; C6-C9-N10-C11 -71°; C6-C9-O12-C13 -163°; hydrogen bond N8-H···O12 2.22 Å | 0.000 |
| 2 | C1-C2-C3-C4 -18°; C5-C6-C7-N8 -55°; C6-C7-N8-H27 -166°; C6-C9-N10-C11 -72°; C6-C9-O12-C13 -161° | 0.024 |
| 3 | C1-C2-C3-C4 88°; C5-C6-C7-N8 162°; C6-C7-N8-H27 75°; C6-C9-N10-C11 -70°; C6-C9-O12-C13 -163°; hydrogen bond N8-H···O12 2.21 Å | 0.037 |
| 4 | C1-C2-C3-C4 -18°; C5-C6-C7-N8 68°; C6-C7-N8-H27 68°; C6-C9-N10-C11 -62°; C6-C9-O12-C13 -164° | 0.132 |
| 5 | C1-C2-C3-C4 90°; C5-C6-C7-N8 178°; C6-C7-N8-H27 164°; C6-C9-N10-C11 79°; C6-C9-O12-C13 165°; hydrogen bond N10-H···N8 2.24 Å | 0.220 |

### C=C[C@]12C[C@H]1[C@@H](CN)[C@](NC)(OC(F)(F)F)C2

| conformer | shape | relative energy (eV) |
| --- | --- | --- |
| 1 | C1-C2-C3-C4 88°; C5-C6-C7-N8 171°; C6-C7-N8-H27 50°; C6-C9-N10-C11 -180°; C6-C9-O12-C13 -91°; hydrogen bond N10-H···N8 2.13 Å | 0.000 |
| 2 | C1-C2-C3-C4 84°; C5-C6-C7-N8 -69°; C6-C7-N8-H27 172°; C6-C9-N10-C11 -178°; C6-C9-O12-C13 61° | 0.042 |
| 3 | C1-C2-C3-C4 93°; C5-C6-C7-N8 -59°; C6-C7-N8-H27 65°; C6-C9-N10-C11 180°; C6-C9-O12-C13 50° | 0.075 |
| 4 | C1-C2-C3-C4 -22°; C5-C6-C7-N8 -173°; C6-C7-N8-H27 -42°; C6-C9-N10-C11 -179°; C6-C9-O12-C13 -92° | 0.078 |
| 5 | C1-C2-C3-C4 91°; C5-C6-C7-N8 -56°; C6-C7-N8-H27 180°; C6-C9-N10-C11 180°; C6-C9-O12-C13 50° | 0.144 |